Bond strengths, computed (isolated molecules, 298.15 K, ±0.02 eV):

**c1ncc2sccc2n1**

bond	radicals formed	bond dissociation enthalpy (eV)
C-H	[c]1ncc2sccc2n1 + [H] (hydrogen atom)	4.737
C-H	[c]1ncnc2ccsc12 + [H] (hydrogen atom)	4.602
C-H	[c]1cc2ncncc2s1 + [H] (hydrogen atom)	5.074
C-H	[c]1csc2cncnc12 + [H] (hydrogen atom)	5.096

**c1ncc2scnc2n1**

bond	radicals formed	bond dissociation enthalpy (eV)
C-H	[c]1ncc2scnc2n1 + [H] (hydrogen atom)	4.749
C-H	[c]1ncnc2ncsc12 + [H] (hydrogen atom)	4.616
C-H	[c]1nc2ncncc2s1 + [H] (hydrogen atom)	4.797